Geometry (calculated, isolated molecules, Å, at the energy minimum)

C[P@](CNO/C=N/O)c1c(F)cc(Cl)c2nccnc12, C11H11ClFN4O2P:

Rotational constants (GHz): 0.417, 0.262, 0.237

31
C[P@](CNO/C=N/O)c1c(F)cc(Cl)c2nccnc12
C 0.8881 -3.3306 -0.2315
P 1.3329 -1.7468 -1.0452
C 2.3954 -1.0648 0.3135
N 1.7765 -0.9616 1.6385
O 1.1592 0.3392 1.7114
C -0.1281 0.2172 2.1125
N -0.8496 1.2598 2.0760
O -2.1368 0.9450 2.5633
C -0.1732 -0.7121 -0.8804
C -1.4472 -1.1257 -0.5870
F -1.7098 -2.4152 -0.3216
C -2.5671 -0.2762 -0.5219
C -2.4127 1.0569 -0.7638
Cl -3.7535 2.1192 -0.6120
C -1.1363 1.5757 -1.1114
N -0.9936 2.8979 -1.3626
C 0.2125 3.3045 -1.6776
C 1.3082 2.4178 -1.7620
N 1.1931 1.1345 -1.5184
C -0.0412 0.6798 -1.1788
H 1.8148 -3.9038 -0.1744
H 0.1858 -3.8889 -0.8436
H 0.4845 -3.2037 0.7696
H 3.2112 -1.7859 0.4140
H 2.8155 -0.1121 -0.0079
H 2.5263 -0.8735 2.3181
H -0.4512 -0.7624 2.4438
H -2.6144 1.7620 2.4022
H -3.5245 -0.6917 -0.2476
H 0.3462 4.3596 -1.8783
H 2.2888 2.7857 -2.0369

C[P@](CNS(=O)(=O)[C@H]1CCCOC1)[C@@H]1CCCOC1, C12H24NO4PS:

Rotational constants (GHz): 0.504, 0.191, 0.180

43
C[P@](CNS(=O)(=O)[C@H]1CCCOC1)[C@@H]1CCCOC1
C -2.0063 -3.1445 -1.1171
P -0.5798 -2.0042 -0.8912
C -1.6039 -0.5194 -0.4559
N -0.8088 0.6889 -0.2824
S -1.0549 1.7035 0.9737
O -0.8874 3.0302 0.4649
O -2.2481 1.3224 1.6691
C 0.3169 1.3719 2.0559
C 0.2907 2.3447 3.2329
C 1.4153 1.9854 4.1995
C 1.3407 0.5149 4.5674
O 1.3974 -0.3065 3.4122
C 0.2971 -0.0702 2.5574
C -0.1110 -1.7941 -2.6935
C 1.3869 -1.5171 -2.8691
C 1.7069 -0.0606 -2.5589
C 0.8054 0.8465 -3.3765
O -0.5693 0.5666 -3.1257
C -0.9042 -0.7643 -3.4887
H -2.7268 -2.7693 -1.8469
H -2.5149 -3.2801 -0.1631
H -1.6445 -4.1172 -1.4457
H -2.4064 -0.3524 -1.1786
H -2.0814 -0.7587 0.4948
H -0.6642 1.1925 -1.1481
H 1.2080 1.5309 1.4454
H -0.6742 2.2564 3.7388
H 0.3844 3.3685 2.8754
H 2.3837 2.1843 3.7360
H 1.3475 2.5949 5.1017
H 0.4103 0.3115 5.1132
H 2.1797 0.2154 5.1912
H 0.3880 -0.7765 1.7339
H -0.6443 -0.2539 3.0889
H -0.3302 -2.7784 -3.1201
H 1.9710 -2.1854 -2.2364
H 1.6608 -1.7271 -3.9081
H 2.7507 0.1635 -2.7832
H 1.5470 0.1377 -1.4964
H 0.9474 1.8956 -3.1247
H 1.0057 0.7175 -4.4473
H -0.7027 -0.9010 -4.5596
H -1.9781 -0.8630 -3.3351

C[P@](CNS(=O)(=O)[C@@H]1CCCOC1)[C@H]1CCCOC1, C12H24NO4PS:

Rotational constants (GHz): 0.673, 0.127, 0.118

43
C[P@](CNS(=O)(=O)[C@@H]1CCCOC1)[C@H]1CCCOC1
C 0.6057 2.1657 -0.2413
P 0.9694 0.9769 -1.5942
C -0.0280 -0.4491 -0.9624
N -1.4429 -0.1705 -1.2226
S -2.5793 -1.2199 -0.6601
O -1.9207 -2.3697 -0.1185
O -3.5655 -1.3479 -1.6884
C -3.3260 -0.3343 0.6879
C -2.3222 -0.0033 1.7868
C -3.0578 0.6317 2.9641
C -4.2235 -0.2435 3.3864
O -5.1111 -0.4679 2.3038
C -4.4783 -1.1676 1.2531
C 2.6392 0.3693 -1.0784
C 3.1317 -0.7582 -1.9905
C 4.5692 -1.1292 -1.6385
C 5.4429 0.1110 -1.6423
O 4.9434 1.0935 -0.7508
C 3.6465 1.5159 -1.1212
H -0.4679 2.3526 -0.2315
H 1.1072 3.1143 -0.4242
H 0.9112 1.7798 0.7334
H 0.1148 -0.5646 0.1121
H 0.2999 -1.3714 -1.4443
H -1.6514 0.0559 -2.1870
H -3.7296 0.5762 0.2412
H -1.8377 -0.9287 2.1075
H -1.5506 0.6667 1.4071
H -3.4398 1.6137 2.6786
H -2.3760 0.7716 3.8041
H -4.8140 0.2290 4.1677
H -3.8549 -1.2068 3.7619
H -4.0914 -2.1284 1.6127
H -5.2324 -1.3508 0.4928
H 2.5849 0.0068 -0.0452
H 2.4861 -1.6336 -1.9154
H 3.0870 -0.4150 -3.0292
H 4.6024 -1.5801 -0.6448
H 4.9619 -1.8592 -2.3481
H 6.4547 -0.1108 -1.3109
H 5.4939 0.5316 -2.6555
H 3.3796 2.3055 -0.4217
H 3.6693 1.9429 -2.1343

C[P@](CNS(=O)(=O)[C@@H]1CCCOC1)[C@@H]1CCCOC1, C12H24NO4PS:

Rotational constants (GHz): 0.404, 0.263, 0.211

43
C[P@](CNS(=O)(=O)[C@@H]1CCCOC1)[C@@H]1CCCOC1
C -2.1150 -1.9738 1.5752
P -0.5004 -1.6331 2.3869
C -0.7016 0.1802 2.7090
N -1.1553 0.9645 1.5510
S -0.5934 2.4998 1.3549
O -1.6101 3.4439 1.7102
O 0.6949 2.5498 1.9764
C -0.3687 2.6434 -0.4045
C -1.6959 2.5527 -1.1582
C -1.3749 2.4005 -2.6403
C -0.6287 1.0778 -2.8642
O -0.0265 0.6007 -1.6680
C 0.6419 1.6352 -0.9783
C 0.5799 -1.5508 0.8934
C 0.6972 -2.9060 0.1935
C 1.6634 -2.7814 -0.9815
C 2.9872 -2.2095 -0.5073
O 2.8137 -0.9550 0.1292
C 1.9777 -1.0660 1.2679
H -2.2613 -1.3613 0.6836
H -2.9209 -1.7869 2.2856
H -2.1661 -3.0228 1.2901
H -1.3826 0.3028 3.5540
H 0.2627 0.5735 3.0229
H -2.1594 0.9548 1.4375
H 0.0305 3.6577 -0.4881
H -2.3004 3.4340 -0.9603
H -2.2537 1.6767 -0.8225
H -2.2835 2.4207 -3.2403
H -0.7628 3.2459 -2.9601
H -1.3163 0.2916 -3.1696
H 0.1360 1.1893 -3.6396
H 1.2429 1.1710 -0.2011
H 1.3259 2.1561 -1.6570
H 0.1400 -0.8367 0.1928
H -0.2781 -3.2492 -0.1542
H 1.0715 -3.6535 0.9014
H 1.2392 -2.1094 -1.7301
H 1.8327 -3.7524 -1.4509
H 3.4670 -2.9075 0.1924
H 3.6674 -2.0350 -1.3382
H 2.4279 -1.7599 1.9917
H 1.9559 -0.0725 1.7149